# Computed effects of one substituent (isolated molecules, 298.15 K, ±0.03 eV)

## Addition of methanol to the carbonyl group with CO

substituent	molecule	product	reaction enthalpy (eV)
nitro	NCCC(=O)C[N+](=O)[O-]	COC(O)(CCN)C[N+](=O)[O-]	-0.661
cyano	N#CCC(=O)CCN	COC(O)(CC#N)CCN	-0.605
trifluoromethyl	NCCC(=O)CC(F)(F)F	COC(O)(CCN)CC(F)(F)F	-0.517
acetoxy	CC(=O)OCC(=O)CCN	COC(O)(CCN)COC(C)=O	-0.492
acetamido	CC(=O)NCC(=O)CCN	COC(O)(CCN)CNC(C)=O	-0.467
methyl	CCC(=O)CCN	CCC(O)(CCN)OC	-0.450
cyclopropyl	NCCC(=O)CC1CC1	COC(O)(CCN)CC1CC1	-0.438
bromo	NCCC(=O)CBr	COC(O)(CBr)CCN	-0.434
phenyl	NCCC(=O)Cc1ccccc1	COC(O)(CCN)Cc1ccccc1	-0.406
vinyl	C=CCC(=O)CCN	C=CCC(O)(CCN)OC	-0.403
carboxy	NCCC(=O)CC(=O)O	COC(O)(CCN)CC(=O)O	-0.400
chloro	NCCC(=O)CCl	COC(O)(CCl)CCN	-0.384
ethynyl	C#CCC(=O)CCN	C#CCC(O)(CCN)OC	-0.380
H	CC(=O)CCN	COC(C)(O)CCN	-0.358
benzyl	NCCC(=O)CCc1ccccc1	COC(O)(CCN)CCc1ccccc1	-0.344
ethyl	CCCC(=O)CCN	CCCC(O)(CCN)OC	-0.331
hydroxymethyl	NCCC(=O)CCO	COC(O)(CCN)CCO	-0.326
aminomethyl	NCCC(=O)CCN	COC(O)(CCN)CCN	-0.306
tert-butyl	CC(C)(C)CC(=O)CCN	COC(O)(CCN)CC(C)(C)C	-0.289
propargyl	C#CCCC(=O)CCN	C#CCCC(O)(CCN)OC	-0.263

## Bond dissociation enthalpy

substituent	molecule	product	bond dissociation enthalpy (eV)
acetyl	CC(=O)CCCCOC(C)=O	CC(=O)CC[CH]COC(C)=O + [H]	4.279
mercapto	CC(=O)OCCCCS	CC(=O)OC[CH]CCS + [H]	4.296
dimethylamino	CC(=O)OCCCCN(C)C	CC(=O)OC[CH]CCN(C)C + [H]	4.297
benzyl	CC(=O)OCCCCCc1ccccc1	CC(=O)OC[CH]CCCc1ccccc1 + [H]	4.298
cyclopropyl	CC(=O)OCCCCC1CC1	CC(=O)OC[CH]CCC1CC1 + [H]	4.298
methylthio	CSCCCCOC(C)=O	CSCC[CH]COC(C)=O + [H]	4.301
diazomethyl	CC(=O)OCCCCC=[N+]=[N-]	CC(=O)OC[CH]CCC=[N+]=[N-] + [H]	4.302
ethynyl	C#CCCCCOC(C)=O	C#CCC[CH]COC(C)=O + [H]	4.314
bromo	CC(=O)OCCCCBr	CC(=O)OC[CH]CCBr + [H]	4.318
formyl	CC(=O)OCCCCC=O	CC(=O)OC[CH]CCC=O + [H]	4.320
cyano	CC(=O)OCCCCC#N	CC(=O)OC[CH]CCC#N + [H]	4.323
ethyl	CCCCCCOC(C)=O	CCCC[CH]COC(C)=O + [H]	4.327
azido	CC(=O)OCCCCN=[N+]=[N-]	CC(=O)OC[CH]CCN=[N+]=[N-] + [H]	4.327
carbamoyl	CC(=O)OCCCCC(N)=O	CC(=O)OC[CH]CCC(N)=O + [H]	4.329
isopropyl	CC(=O)OCCCCC(C)C	CC(=O)OC[CH]CCC(C)C + [H]	4.330
methoxy	COCCCCOC(C)=O	COCC[CH]COC(C)=O + [H]	4.337
vinyl	C=CCCCCOC(C)=O	C=CCC[CH]COC(C)=O + [H]	4.339
chloro	CC(=O)OCCCCCl	CC(=O)OC[CH]CCCl + [H]	4.342
fluoro	CC(=O)OCCCCF	CC(=O)OC[CH]CCF + [H]	4.344
H	CCCCOC(C)=O	CC[CH]COC(C)=O + [H]	4.345